**Reaction thermochemistry (computed, gas phase, 298.15 K, ±1 kcal/mol)**

reaction,type,reaction enthalpy (kcal/mol)
CC(=O)NC1CCC(B(O)O)N(C#N)C1C(N)=O + ClCl → CC(=O)NC1C(Cl)CC(B(O)O)N(C#N)C1C(N)=O + Cl,chlorination of a saturated carbon,-28.8
CC(=O)NC1CCC(B(O)O)N(C#N)C1C(N)=O + O → CC(=O)NC1CCC(B(O)O)N(C#N)C1C(=O)O + N,hydrolysis of the C(=O)-N bond,3.0
CC(=O)NC1CCC(B(O)O)N(C#N)C1C(N)=O + O → CC(=O)O + N#CN1C(B(O)O)CCC(N)C1C(N)=O,hydrolysis of the C(=O)-N bond,4.4
CC(=O)NC1CCC(B(O)O)N(C#N)C1C(N)=O + C → CC(=O)NC1CCC(B(O)O)N(C#N)C1C + NC=O,exchange of groups with methane,9.8
CC(=O)NC1CCC(B(O)O)N(C#N)C1C(N)=O + C → CC + N#CN1C(B(O)O)CCC(NC=O)C1C(N)=O,exchange of groups with methane,7.8
CC(=O)NC1CCC(F)(C#Cc2cccnc2)CC1(N)C(F)F + O → CC(=O)O + NC1CCC(F)(C#Cc2cccnc2)CC1(N)C(F)F,hydrolysis of the C(=O)-N bond,7.4
CC(=O)NC1CCC(F)(C#Cc2cccnc2)CC1(N)C(F)F + ClCl → CC(=O)NC1CCC(F)(C#Cc2cccnc2)CC1(N)C(F)(F)Cl + Cl,chlorination of a saturated carbon,-24.7
CC(=O)NC1CCC(F)(C#Cc2cccnc2)CC1(N)C(F)F + ClCl → CC(=O)NC1CCC(F)(C#Cc2cncc(Cl)c2)CC1(N)C(F)F + Cl,chlorination of the aromatic ring,-26.3
CC(=O)NC1CCC(F)(C#Cc2cccnc2)CC1(N)C(F)F + [H][H] → CC(=O)NC1CCC(F)(C=Cc2cccnc2)CC1(N)C(F)F,hydrogenation of the C#C bond to C=C,-40.4
CC(=O)NC1CCC(F)(C#Cc2cccnc2)CC1(N)C(F)F + ClCl → CC(=O)NC1CCC(F)(C#Cc2cnccc2Cl)CC1(N)C(F)F + Cl,chlorination of the aromatic ring,-25.2
CC(=O)NC1CCC(F)(C#Cc2cccnc2)CC1(N)C(F)F + O[N+](=O)[O-] → CC(=O)NC1CCC(F)(C#Cc2cccnc2[N+](=O)[O-])CC1(N)C(F)F + O,nitration of the aromatic ring with nitric acid,-22.3
CC(=O)NC1CCC(F)(C#Cc2cccnc2)CC1(N)C(F)F + O[N+](=O)[O-] → CC(=O)NC1CCC(F)(C#Cc2ccc([N+](=O)[O-])nc2)CC1(N)C(F)F + O,nitration of the aromatic ring with nitric acid,-25.6
CC(=O)NC1CCC(F)(C#Cc2cccnc2)CC1(N)C(F)F + C → CC + NC1(C(F)F)CC(F)(C#Cc2cccnc2)CCC1NC=O,exchange of groups with methane,11.5
CC(=O)NC1CCC(N=Cc2n[nH]c3cnncc23)C1 + O → CC(=O)O + NC1CCC(N=Cc2n[nH]c3cnncc23)C1,hydrolysis of the C(=O)-N bond,4.9
CC(=O)NC1CCC(N=Cc2n[nH]c3cnncc23)C1 + ClCl → CC(=O)NC1CCC(N=Cc2n[nH]c3c(Cl)nncc23)C1 + Cl,chlorination of the aromatic ring,-30.9
CC(=O)NC1CCC(N=Cc2n[nH]c3cnncc23)C1 + O[N+](=O)[O-] → CC(=O)NC1CCC(N=Cc2n[nH]c3cnnc([N+](=O)[O-])c23)C1 + O,nitration of the aromatic ring with nitric acid,-22.9
CC(=O)NC1CCC(N=Cc2n[nH]c3cnncc23)C1 + ClCl → CC(=O)NC1CCC(N=Cc2n[nH]c3cnnc(Cl)c23)C1 + Cl,chlorination of the aromatic ring,-26.0
CC(=O)NC1CCC(N=Cc2n[nH]c3cnncc23)C1 + O[N+](=O)[O-] → CC(=O)NC1CCC(N=Cc2n[nH]c3c([N+](=O)[O-])nncc23)C1 + O,nitration of the aromatic ring with nitric acid,-28.4
CC(=O)NC1CCC(N=Cc2n[nH]c3cnncc23)C1 + ClCl → CC(=O)NC1CCC(Cl)(N=Cc2n[nH]c3cnncc23)C1 + Cl,chlorination of a saturated carbon,-34.6
CC(=O)NC1CCC(N=Cc2n[nH]c3cnncc23)C1 + [H][H] → CC(=O)NC1CCC(NCc2n[nH]c3cnncc23)C1,hydrogenation of the C=N bond,-16.5
CC(=O)NC1CCC(N=Cc2n[nH]c3cnncc23)C1 + C → CC + O=CNC1CCC(N=Cc2n[nH]c3cnncc23)C1,exchange of groups with methane,9.0
CC(=O)NC1CCC(P(C)C)SCC1N(CCO)C(=O)O + ClCl → CC(=O)NC1CCC(P(C)CCl)SCC1N(CCO)C(=O)O + Cl,chlorination of a saturated carbon,-26.6
CC(=O)NC1CCC(P(C)C)SCC1N(CCO)C(=O)O + C → CC + CP(C)C1CCC(NC=O)C(N(CCO)C(=O)O)CS1,exchange of groups with methane,11.0
CC(=O)NC1CCC(P(C)C)SCC1N(CCO)C(=O)O + OO → CC(=O)NC1CCC(P(C)C)S(=O)CC1N(CCO)C(=O)O + O,oxidation of the sulfur atom with hydrogen peroxide,-47.9
CC(=O)NC1CCC(P(C)C)SCC1N(CCO)C(=O)O + ClCl → CC(=O)NC1CC(Cl)C(P(C)C)SCC1N(CCO)C(=O)O + Cl,chlorination of a saturated carbon,-31.2
CC(=O)NC1CCC(P(C)C)SCC1N(CCO)C(=O)O → CC(=O)NC1CCC(P(C)C)SCC1N(CC=O)C(=O)O + [H][H],loss of hydrogen from the alcohol,17.8
CC(=O)NC1CCC(P(C)C)SCC1N(CCO)C(=O)O + CO → COC(=O)N(CCO)C1CSC(P(C)C)CCC1NC(C)=O + O,esterification with methanol,-2.7
CC(=O)NC1CCC(P(C)C)SCC1N(CCO)C(=O)O → C=CN(C(=O)O)C1CSC(P(C)C)CCC1NC(C)=O + O,loss of water,9.7
CC(=O)NC1CCC(P(C)C)SCC1N(CCO)C(=O)O + O → CC(=O)NC1CCC(P(C)C)SCC1NCCO + O=C(O)O,hydrolysis of the C(=O)-N bond,11.5
CC(=O)NC1CCC(SCCNO)CC1 + ClCl → CC(=O)NC1CCC(Cl)(SCCNO)CC1 + Cl,chlorination of a saturated carbon,-30.2
CC(=O)NC1CCC(SCCNO)CC1 + C → CC + O=CNC1CCC(SCCNO)CC1,exchange of groups with methane,8.2
CC(=O)NC1CCC(SCCNO)CC1 + O → CC(=O)O + NC1CCC(SCCNO)CC1,hydrolysis of the C(=O)-N bond,5.0
CC(=O)NC1CCC(SCCNO)CC1 + C → CCSC1CCC(NC(C)=O)CC1 + CNO,exchange of groups with methane,4.7
CC(=O)NC1CCC(SCCNO)CC1 + ClCl → CC(=O)NC1(Cl)CCC(SCCNO)CC1 + Cl,chlorination of a saturated carbon,-30.3
CC(=O)NC1CCC(SCCNO)CC1 + OO → CC(=O)NC1CCC(S(=O)CCNO)CC1 + O,oxidation of the sulfur atom with hydrogen peroxide,-52.0
CC(=O)NC1CCC1COC1CCCS1 + C → CC(=O)NC1CCC1C + COC1CCCS1,exchange of groups with methane,8.4
CC(=O)NC1CCC1COC1CCCS1 + O → CC(=O)O + NC1CCC1COC1CCCS1,hydrolysis of the C(=O)-N bond,8.2
CC(=O)NC1CCC1COC1CCCS1 + ClCl → CC(=O)NC1CCC1COC1CCC(Cl)S1 + Cl,chlorination of a saturated carbon,-28.8
CC(=O)NC1CCC1COC1CCCS1 + OO → CC(=O)NC1CCC1COC1CCCS1=O + O,oxidation of the sulfur atom with hydrogen peroxide,-45.5
CC(=O)NC1CCC1COC1CCCS1 + [H][H] → CCC(CNC(C)=O)COC1CCCS1,opening of the four-membered ring with hydrogen,-30.8
CC(=O)NC1CCC1COC1CCCS1 + [H][H] → CC(=O)NCCCCCOC1CCCS1,opening of the four-membered ring with hydrogen,-25.8
CC(=O)NC1CCC1COC1CCCS1 + ClCl → CC(=O)NC1CCC1C(Cl)OC1CCCS1 + Cl,chlorination of a saturated carbon,-32.1